Proton affinities (computed, isolated molecules, 298.15 K, ±2 kJ/mol)

CSC(CO)C(=O)NCC(C)C

ion formed: atom | proton affinity (kJ/mol)
CSC(CO)C(=[OH+])NCC(C)C: O | 933.1
C[SH+]C(CO)C(=O)NCC(C)C: S | 852.5

CSC(COC(C)=O)C(=O)NCCN

CSC(COC(C)=O)C(=O)NCC[NH3+]: N | 983.0
C[SH+]C(COC(C)=O)C(=O)NCCN: S | 878.4

CSCC(CO)C(=O)NCN(C)C

CSCC(CO)C(=O)NC[NH+](C)C: N | 989.5
C[SH+]CC(CO)C(=O)NCN(C)C: S | 864.4

CSCNC(=O)C(C)CO

CSCNC(=[OH+])C(C)CO: O | 921.3
C[SH+]CNC(=O)C(C)CO: S | 866.5

CSCNC(=O)C(CN(C)C)C(C)(C)C

CSCNC(=O)C(C[NH+](C)C)C(C)(C)C: N | 1003.8
C[SH+]CNC(=O)C(CN(C)C)C(C)(C)C: S | 873.1

CSCNC(=O)C(CN)C1CC1

CSCNC(=O)C(C[NH3+])C1CC1: N | 973.9
CSCNC(=[OH+])C(CN)C1CC1: O | 965.9